Calculated conformers (isolated molecules, atoms numbered as in the SMILES, hydrogens last, ±0.4 kJ/mol)

O=C(C[N+](=O)[O-])O/N=C\O

conformer: shape, energy above the lowest (kJ/mol)
- 1: O1-C2-C3-N4 117°; C2-C3-N4-O5 -23°; O1-C2-O7-N8 177°; C2-O7-N8-C9 172°; N8-C9-O10-H14 -1°, 0.00
- 2: O1-C2-C3-N4 0°; C2-C3-N4-O5 90°; O1-C2-O7-N8 180°; C2-O7-N8-C9 180°; N8-C9-O10-H14 0°, 0.10
- 3: O1-C2-C3-N4 96°; C2-C3-N4-O5 -166°; O1-C2-O7-N8 2°; C2-O7-N8-C9 -93°; N8-C9-O10-H14 2°; hydrogen bond O10-H···O6 1.99 Å, 0.82
- 4: O1-C2-C3-N4 174°; C2-C3-N4-O5 -97°; O1-C2-O7-N8 -2°; C2-O7-N8-C9 165°; N8-C9-O10-H14 -1°, 3.11
- 5: O1-C2-C3-N4 1°; C2-C3-N4-O5 -90°; O1-C2-O7-N8 0°; C2-O7-N8-C9 179°; N8-C9-O10-H14 0°, 9.39

C#CC[C@@](O)(OC)B(O)O

- 1: C2-C3-C4-O5 -51°; C3-C4-O5-H14 49°; C3-C4-O6-C7 175°; C3-C4-B8-O9 120°; C4-B8-O9-H18 0°; hydrogen bond O9-H···O5 2.13 Å, 0.00
- 2: C2-C3-C4-O5 60°; C3-C4-O5-H14 52°; C3-C4-O6-C7 172°; C3-C4-B8-O9 120°; C4-B8-O9-H18 -2°; hydrogen bond O9-H···O5 2.14 Å, 3.42
- 3: C2-C3-C4-O5 -50°; C3-C4-O5-H14 46°; C3-C4-O6-C7 -177°; C3-C4-B8-O9 101°; C4-B8-O9-H18 6°; hydrogen bond O9-H···O5 2.23 Å, 4.03

CC(=O)C[C@@](N)(O)Br

- 1: C1-C2-C4-C5 -147°; C2-C4-C5-N6 180°; C4-C5-N6-H14 73°; C4-C5-O7-H16 42°; hydrogen bond O7-H···O3 1.84 Å, 0.00
- 2: C1-C2-C4-C5 131°; C2-C4-C5-N6 61°; C4-C5-N6-H14 -44°; C4-C5-O7-H16 -176°; hydrogen bond N6-H···O3 2.04 Å, 1.61
- 3: C1-C2-C4-C5 127°; C2-C4-C5-N6 -66°; C4-C5-N6-H14 -70°; C4-C5-O7-H16 -32°; hydrogen bond O7-H···O3 1.86 Å, 4.47
- 4: C1-C2-C4-C5 -113°; C2-C4-C5-N6 -64°; C4-C5-N6-H14 40°; C4-C5-O7-H16 -164°; hydrogen bond N6-H···O3 2.18 Å, 6.52
- 5: C1-C2-C4-C5 126°; C2-C4-C5-N6 59°; C4-C5-N6-H14 60°; C4-C5-O7-H16 -172°, 9.75

N#CC(O)(O)CF

- 1: C2-C3-O4-H8 167°; C2-C3-O5-H9 68°; C2-C3-C6-F7 -168°, 0.00
- 2: C2-C3-O4-H8 -63°; C2-C3-O5-H9 -67°; C2-C3-C6-F7 66°, 3.61
- 3: C2-C3-O4-H8 167°; C2-C3-O5-H9 -164°; C2-C3-C6-F7 180°, 9.62
- 4: C2-C3-O4-H8 -53°; C2-C3-O5-H9 53°; C2-C3-C6-F7 180°, 18.29